Reaction thermochemistry, computed (isolated molecules, 298.15 K, ±3 kJ/mol)

{"reaction": "CC(=O)OC1COC(Br)C1 + ClCl -> CC(=O)OC1COC(Br)C1Cl + Cl", "type": "chlorination of a saturated carbon", "reaction_enthalpy_kj_per_mol": -112.8}
{"reaction": "CC(=O)OC1COC(C#N)C1 + ClCl -> CC(=O)OC1COC(Cl)(C#N)C1 + Cl", "type": "chlorination of a saturated carbon", "reaction_enthalpy_kj_per_mol": -115.6}
{"reaction": "CC(=O)OC1COC(C(=O)O)C1 + CO -> COC(=O)C1CC(OC(C)=O)CO1 + O", "type": "esterification with methanol", "reaction_enthalpy_kj_per_mol": -19.7}
{"reaction": "CC(=O)OC1COC(C(C)=O)C1 + CN -> CN=C(C)C1CC(OC(C)=O)CO1 + O", "type": "imine formation with methylamine", "reaction_enthalpy_kj_per_mol": 2.4}
{"reaction": "CC(=O)OC1COC(C(C)C)C1 + C -> CC + CC(C)C1CC(OC=O)CO1", "type": "exchange of groups with methane", "reaction_enthalpy_kj_per_mol": 43.6}
{"reaction": "CC(=O)OC1COC(C=O)C1 + CO -> COC(O)C1CC(OC(C)=O)CO1", "type": "addition of methanol to the carbonyl group", "reaction_enthalpy_kj_per_mol": -49.1}
{"reaction": "CC(=O)OC1COC(C=[N+]=[N-])C1 + ClCl -> CC(=O)OC1COC(C=[N+]=[N-])C1Cl + Cl", "type": "chlorination of a saturated carbon", "reaction_enthalpy_kj_per_mol": -117.9}
{"reaction": "CC(=O)OC1COC(N(C)C)C1 + ClCl -> CC(=O)OC1COC(Cl)(N(C)C)C1 + Cl", "type": "chlorination of a saturated carbon", "reaction_enthalpy_kj_per_mol": -157.7}
{"reaction": "CC(=O)OC1COC(N)C1 + O -> CC(=O)O + NC1CC(O)CO1", "type": "hydrolysis of the C(=O)-O bond", "reaction_enthalpy_kj_per_mol": 12.6}
{"reaction": "CC(=O)OC1COC(OC(C)=O)C1 + C -> CC + CC(=O)OC1COC(OC=O)C1", "type": "exchange of groups with methane", "reaction_enthalpy_kj_per_mol": 43.3}
{"reaction": "CC(=O)OC1COC(c2ccccc2)C1 + ClCl -> O=C(CCl)OC1COC(c2ccccc2)C1 + Cl", "type": "chlorination of a saturated carbon", "reaction_enthalpy_kj_per_mol": -94.4}
{"reaction": "CC(C)(C)C1CC(C#N)CO1 + O -> CC(C)(C)C1CC(C(N)=O)CO1", "type": "addition of water to the C≡N bond", "reaction_enthalpy_kj_per_mol": -78.9}